Conformers (calculated, isolated molecules, atoms numbered as in the SMILES, hydrogens last, ±0.004 eV)

**O=C(O[C@@H]1C[C@H]2CCCC[C@H]2CN1)C1CCCCCCC1**

conformer: shape, ΔE (eV)
1: O1-C2-O3-C4 -1°; C2-O3-C4-C5 -81°; O1-C2-C14-C15 -69°; O3 on C4 axial; C7 on C6 equatorial; C10 on C11 axial; C5 on C6 axial; C12 on C11 equatorial, 0.000
2: O1-C2-O3-C4 -2°; C2-O3-C4-C5 -82°; O1-C2-C14-C15 109°; O3 on C4 equatorial; C7 on C6 axial; C10 on C11 equatorial; C5 on C6 equatorial; C12 on C11 axial, 0.069
3: O1-C2-O3-C4 6°; C2-O3-C4-C5 -149°; O1-C2-C14-C15 -106°; O3 on C4 equatorial; C7 on C6 axial; C10 on C11 equatorial; C5 on C6 equatorial; C12 on C11 axial, 0.106
4: O1-C2-O3-C4 -3°; C2-O3-C4-C5 -80°; O1-C2-C14-C15 -32°; O3 on C4 equatorial; C7 on C6 axial; C10 on C11 equatorial; C5 on C6 equatorial; C12 on C11 axial, 0.191
5: O1-C2-O3-C4 -1°; C2-O3-C4-C5 71°; O1-C2-C14-C15 -129°; O3 on C4 equatorial; C7 on C6 axial; C10 on C11 equatorial; C5 on C6 equatorial; C12 on C11 axial; hydrogen bond N13-H···O1 2.18 Å, 0.201

**COc1ccc(-c2cc(NC(C)=O)n[nH]2)cc1**

1: C1-O2-C3-C4 179°; C5-C6-C7-C8 -153°; C8-C9-N10-C11 -1°; C9-N10-C11-C12 -179°, 0.000
2: C1-O2-C3-C4 1°; C5-C6-C7-C8 30°; C8-C9-N10-C11 0°; C9-N10-C11-C12 177°, 0.002
3: C1-O2-C3-C4 0°; C5-C6-C7-C8 152°; C8-C9-N10-C11 3°; C9-N10-C11-C12 -180°, 0.004
4: C1-O2-C3-C4 179°; C5-C6-C7-C8 -149°; C8-C9-N10-C11 -179°; C9-N10-C11-C12 0°, 0.144

**CC(C)(C[Si](C)(C)C)c1cnsn1**

1: C1-C2-C4-Si5 56°; C2-C4-Si5-C6 -79°; C1-C2-C9-C10 13°, 0.000
2: C1-C2-C4-Si5 -49°; C2-C4-Si5-C6 -48°; C1-C2-C9-C10 160°, 0.080

**CC(=O)N[C@@H](Cl)CCP(C)C**

1: C1-C2-N4-C5 -173°; C2-N4-C5-Cl6 89°; N4-C5-C7-C8 -65°; C5-C7-C8-P9 70°; C7-C8-P9-C10 73°, 0.000
2: C1-C2-N4-C5 -173°; C2-N4-C5-Cl6 90°; N4-C5-C7-C8 176°; C5-C7-C8-P9 -177°; C7-C8-P9-C10 76°, 0.059
3: C1-C2-N4-C5 16°; C2-N4-C5-Cl6 76°; N4-C5-C7-C8 175°; C5-C7-C8-P9 -61°; C7-C8-P9-C10 -179°, 0.084
4: C1-C2-N4-C5 -178°; C2-N4-C5-Cl6 155°; N4-C5-C7-C8 172°; C5-C7-C8-P9 -55°; C7-C8-P9-C10 -165°, 0.091
5: C1-C2-N4-C5 13°; C2-N4-C5-Cl6 77°; N4-C5-C7-C8 -67°; C5-C7-C8-P9 70°; C7-C8-P9-C10 175°, 0.117